Dissociation curves, computed (gas phase, molecules kept rigid in the shapes that they have in contact, zero with the same shapes far apart, from a machine-learned potential, ±0.4 kJ/mol):

S/C=N/CCl and CCO, S···O:

distance (Å): interaction energy (kJ/mol)
- 2.86: -24.1
- 3.06: -39.4
- 3.26: -43.0
- 3.46: -40.9
- 3.66: -36.2
- 3.96: -28.3
- 4.26: -21.3
- 4.76: -12.9
- 5.26: -8.0
- 6.26: -3.4
- 7.26: -1.7
- 9.26: -0.6

NCC=S and CNC(C)=O, S···C:

- 3.07: -27.3
- 3.27: -34.8
- 3.47: -36.7
- 3.67: -35.5
- 3.87: -32.6
- 4.17: -27.1
- 4.47: -21.6
- 4.97: -14.3
- 5.47: -9.3
- 6.47: -4.1
- 7.47: -2.0
- 9.47: -0.7

CCC/N=C/[SiH3] and NC=O, N···H:

- 1.60: -15.9
- 1.80: -33.6
- 2.00: -37.5
- 2.20: -35.3
- 2.40: -30.8
- 2.70: -23.6
- 3.00: -17.5
- 3.50: -10.5
- 4.00: -6.4
- 5.00: -2.7
- 6.00: -1.2
- 8.00: -0.4

N[C@@H](O)S and c1ccoc1, H···O:

- 1.58: -7.4
- 1.78: -21.8
- 1.98: -24.9
- 2.18: -23.2
- 2.38: -20.0
- 2.68: -14.9
- 2.98: -10.8
- 3.48: -6.3
- 3.98: -3.8
- 4.98: -1.5
- 5.98: -0.7
- 7.98: -0.3